Computed bonds broken and formed (gas phase, 298.15 K, bond dissociation enthalpies in kJ/mol, machine-learned potential, ±2 kJ/mol)

CNCSC + C (methane) → CCNC + CS (methanethiol); broken C-S in CNCSC 279.1, C-H in C (methane) 438.0; formed C-C in CCNC 343.5, S-H in CS (methanethiol) 360.3; ΔH 717.1 - 703.8 = 13.3 kJ/mol

O=C(C=CCF)CS + N (ammonia) → NCF + C=CC(=O)CS; broken C-C in O=C(C=CCF)CS 429.4, N-H in N (ammonia) 448.6; formed C-N in NCF 401.0, C-H in C=CC(=O)CS 463.3; ΔH 878.0 - 864.3 = 13.7 kJ/mol

NCc1csc(-c2ccccc2)n1 + [H][H] (hydrogen) → c1ccccc1 (benzene) + NCc1cscn1; broken C-C in NCc1csc(-c2ccccc2)n1 499.2, H-H in [H][H] (hydrogen) 435.4; formed C-H in c1ccccc1 (benzene) 471.0, C-H in NCc1cscn1 466.0; ΔH 934.6 - 937.0 = -2.4 kJ/mol